**Computed heats of reaction (gas phase, 298.15 K, ±0.019 to 0.05 eV)**

reaction: type | reaction enthalpy (eV)
N#CC(=O)C=CC(O)C#N + water, O → N#CC(O)C=CC(=O)C(N)=O: addition of water to the C≡N bond | -1.067
N#CC(=O)C=CC(O)C#N + water, O → N#CC(=O)CC(O)C(O)C#N: addition of water to the C=C bond | -0.573
COC(=O)C1CCC(C(C)(C)C)CC1 + methane, C → isobutane, CC(C)C + COC(=O)C1CCC(C)CC1: exchange of groups with methane | 0.076
COC(=O)C1CCC(C(C)(C)C)CC1 + chlorine, ClCl → CC(C)(C)C1CCC(C(=O)OCCl)CC1 + hydrogen chloride, Cl: chlorination of a saturated carbon | -1.214
COC(=O)c1cc2ccc(C#N)cc2o1 + nitric acid, O[N+](=O)[O-] → COC(=O)c1cc2c([N+](=O)[O-])cc(C#N)cc2o1 + water, O: nitration of the aromatic ring with nitric acid | -1.166
COC(=O)c1cc2ccc(C#N)cc2o1 + chlorine, ClCl → COC(=O)c1cc2cc(Cl)c(C#N)cc2o1 + hydrogen chloride, Cl: chlorination of the aromatic ring | -1.142
O=S(=O)(CF)NCO + chlorine, ClCl → O=S(=O)(CF)NC(O)Cl + hydrogen chloride, Cl: chlorination of a saturated carbon | -1.229
O=S(=O)(CF)NCO + chlorine, ClCl → O=S(=O)(NCO)C(F)Cl + hydrogen chloride, Cl: chlorination of a saturated carbon | -1.045
Clc1cccc(C=CCBr)c1 + chlorine, ClCl → Clc1ccc(Cl)c(C=CCBr)c1 + hydrogen chloride, Cl: chlorination of the aromatic ring | -1.226
Clc1cccc(C=CCBr)c1 + chlorine, ClCl → Clc1cccc(C=CCBr)c1Cl + hydrogen chloride, Cl: chlorination of the aromatic ring | -1.151
FCC1C2CC12 + hydrogen, [H][H] → CC1CC1CF: opening of the four-membered ring with hydrogen | -2.108
O=Cc1ccc2cc(-c3ccccc3)oc2c1 + chlorine, ClCl → O=Cc1cc2oc(-c3ccccc3)cc2cc1Cl + hydrogen chloride, Cl: chlorination of the aromatic ring | -1.160
O=Cc1ccc2cc(-c3ccccc3)oc2c1 + nitric acid, O[N+](=O)[O-] → O=Cc1cc2oc(-c3ccccc3)cc2cc1[N+](=O)[O-] + water, O: nitration of the aromatic ring with nitric acid | -1.073
CC(C)c1cccc(CCC(C)(C)C)c1 + chlorine, ClCl → CC(C)c1ccc(Cl)c(CCC(C)(C)C)c1 + hydrogen chloride, Cl: chlorination of the aromatic ring | -1.319
CC(C)c1cccc(CCC(C)(C)C)c1 + methane, C → CCC(C)(C)C + Cc1cccc(C(C)C)c1: exchange of groups with methane | 0.141
Cc1cccc(NC(=O)CN(C)C)c1 + water, O → CN(C)CC(=O)O + Cc1cccc(N)c1: hydrolysis of the C(=O)-N bond | 0.237
Cc1cccc(NC(=O)CN(C)C)c1 + chlorine, ClCl → CN(C)CC(=O)Nc1cccc(CCl)c1 + hydrogen chloride, Cl: chlorination of a saturated carbon | -1.182
C=C(C)C(O)C(O)CBr + hydrogen bromide, Br → CC(C)(Br)C(O)C(O)CBr: addition of hydrogen bromide to the C=C bond | -0.806
C=C(C)C(O)C(O)CBr + hydrogen chloride, Cl → C=C(C)C(O)C(O)CCl + hydrogen bromide, Br: exchange of bromine for chlorine | 0.098
C=NC(=O)CC1CC1 + chlorine, ClCl → C=NC(=O)CC1CC1Cl + hydrogen chloride, Cl: chlorination of a saturated carbon | -1.251
C=NC(=O)CC1CC1 + hydrogen, [H][H] → CNC(=O)CC1CC1: hydrogenation of the C=N bond | -1.621
FCCOc1ccn[nH]1 + methane, C → CCOc1ccn[nH]1 + fluoromethane, CF: exchange of groups with methane | 0.150
FCCOc1ccn[nH]1 + methane, C → CCF + COc1ccn[nH]1: exchange of groups with methane | 0.133